Computed bonds broken and formed (gas phase, 298.15 K, bond dissociation enthalpies in kJ/mol, ±2 kJ/mol)

CC(C)(C)C(CC(N)=O)=NO + C -> CC(=NO)C(C)(C)C + CC(N)=O; broken C-C in CC(C)(C)C(CC(N)=O)=NO 393, C-H in C 438; formed C-C in CC(=NO)C(C)(C)C 401, C-H in CC(N)=O 412; ΔH 831 - 813 = 18 kJ/mol

Cc1cccc2ccc(O)cc12 + CCl -> C + Cc1c(Cl)ccc2ccc(O)cc12; broken H-C in Cc1cccc2ccc(O)cc12 471, C-Cl in CCl 350; formed H-C in C 438, C-Cl in Cc1c(Cl)ccc2ccc(O)cc12 404; ΔH 821 - 842 = -21 kJ/mol